**Bond dissociation enthalpy by substituent, calculated (isolated molecules, 298.15 K, ±0.6 kcal/mol)**

| substituent | molecule | product | bond dissociation enthalpy (kcal/mol) |
| --- | --- | --- | --- |
| cyclopropyl | CCC(=O)Nc1cccc(C2CC2)c1 | CCC(=O)Nc1c[c]cc(C2CC2)c1 + [H] | 112.3 |
| dimethylamino | CCC(=O)Nc1cccc(N(C)C)c1 | CCC(=O)Nc1c[c]cc(N(C)C)c1 + [H] | 112.4 |
| benzyl | CCC(=O)Nc1cccc(Cc2ccccc2)c1 | CCC(=O)Nc1c[c]cc(Cc2ccccc2)c1 + [H] | 112.4 |
| aminomethyl | CCC(=O)Nc1cccc(CN)c1 | CCC(=O)Nc1c[c]cc(CN)c1 + [H] | 112.4 |
| hydroxymethyl | CCC(=O)Nc1cccc(CO)c1 | CCC(=O)Nc1c[c]cc(CO)c1 + [H] | 112.5 |
| H | CCC(=O)Nc1ccccc1 | CCC(=O)Nc1c[c]ccc1 + [H] | 112.5 |
| tert-butyl | CCC(=O)Nc1cccc(C(C)(C)C)c1 | CCC(=O)Nc1c[c]cc(C(C)(C)C)c1 + [H] | 112.5 |
| isopropyl | CCC(=O)Nc1cccc(C(C)C)c1 | CCC(=O)Nc1c[c]cc(C(C)C)c1 + [H] | 112.6 |
| methyl | CCC(=O)Nc1cccc(C)c1 | CCC(=O)Nc1c[c]cc(C)c1 + [H] | 112.6 |
| phenyl | CCC(=O)Nc1cccc(-c2ccccc2)c1 | CCC(=O)Nc1c[c]cc(-c2ccccc2)c1 + [H] | 112.6 |
| ethyl | CCC(=O)Nc1cccc(CC)c1 | CCC(=O)Nc1c[c]cc(CC)c1 + [H] | 112.6 |
| amino | CCC(=O)Nc1cccc(N)c1 | CCC(=O)Nc1c[c]cc(N)c1 + [H] | 112.6 |
| bromo | CCC(=O)Nc1cccc(Br)c1 | CCC(=O)Nc1c[c]cc(Br)c1 + [H] | 112.7 |
| methylthio | CCC(=O)Nc1cccc(SC)c1 | CCC(=O)Nc1c[c]cc(SC)c1 + [H] | 112.7 |
| methoxy | CCC(=O)Nc1cccc(OC)c1 | CCC(=O)Nc1c[c]cc(OC)c1 + [H] | 112.8 |
| acetamido | CCC(=O)Nc1cccc(NC(C)=O)c1 | CCC(=O)Nc1c[c]cc(NC(C)=O)c1 + [H] | 112.8 |
| chloro | CCC(=O)Nc1cccc(Cl)c1 | CCC(=O)Nc1c[c]cc(Cl)c1 + [H] | 112.8 |
| acetyl | CCC(=O)Nc1cccc(C(C)=O)c1 | CCC(=O)Nc1c[c]cc(C(C)=O)c1 + [H] | 112.8 |
| vinyl | C=Cc1cccc(NC(=O)CC)c1 | C=Cc1c[c]cc(NC(=O)CC)c1 + [H] | 112.8 |
| methoxycarbonyl | CCC(=O)Nc1cccc(C(=O)OC)c1 | CCC(=O)Nc1c[c]cc(C(=O)OC)c1 + [H] | 112.8 |
| mercapto | CCC(=O)Nc1cccc(S)c1 | CCC(=O)Nc1c[c]cc(S)c1 + [H] | 112.8 |
| carbamoyl | CCC(=O)Nc1cccc(C(N)=O)c1 | CCC(=O)Nc1c[c]cc(C(N)=O)c1 + [H] | 112.9 |
| ethynyl | C#Cc1cccc(NC(=O)CC)c1 | C#Cc1c[c]cc(NC(=O)CC)c1 + [H] | 112.9 |
| hydroxy | CCC(=O)Nc1cccc(O)c1 | CCC(=O)Nc1c[c]cc(O)c1 + [H] | 112.9 |
| carboxy | CCC(=O)Nc1cccc(C(=O)O)c1 | CCC(=O)Nc1c[c]cc(C(=O)O)c1 + [H] | 112.9 |
| formyl | CCC(=O)Nc1cccc(C=O)c1 | CCC(=O)Nc1c[c]cc(C=O)c1 + [H] | 112.9 |
| methylsulfonyl | CCC(=O)Nc1cccc(S(C)(=O)=O)c1 | CCC(=O)Nc1c[c]cc(S(C)(=O)=O)c1 + [H] | 113.0 |
| acetoxy | CCC(=O)Nc1cccc(OC(C)=O)c1 | CCC(=O)Nc1c[c]cc(OC(C)=O)c1 + [H] | 113.0 |
| fluoro | CCC(=O)Nc1cccc(F)c1 | CCC(=O)Nc1c[c]cc(F)c1 + [H] | 113.1 |
| trifluoromethyl | CCC(=O)Nc1cccc(C(F)(F)F)c1 | CCC(=O)Nc1c[c]cc(C(F)(F)F)c1 + [H] | 113.2 |
| cyano | CCC(=O)Nc1cccc(C#N)c1 | CCC(=O)Nc1c[c]cc(C#N)c1 + [H] | 113.2 |
| nitro | CCC(=O)Nc1cccc([N+](=O)[O-])c1 | CCC(=O)Nc1c[c]cc([N+](=O)[O-])c1 + [H] | 113.3 |